# Reaction enthalpies from bond strengths (calculated, gas phase, 298.15 K, bond dissociation enthalpies in kJ/mol, ±2 kJ/mol)

CSCOC(=O)CCO + hydrogen sulfide, S -> O=C(S)CCO + CSCO: ΔH 37.7 kJ/mol
  broken: C-O in CSCOC(=O)CCO 408.8, S-H in hydrogen sulfide, S 380.5
  formed: C-S in O=C(S)CCO 314.1, O-H in CSCO 437.5

CSCOC(=O)CN + chloromethane, CCl -> COCSC + NCC(=O)Cl: ΔH 53.7 kJ/mol
  broken: O-C in CSCOC(=O)CN 403.9, C-Cl in chloromethane, CCl 349.7
  formed: O-C in COCSC 346.6, C-Cl in NCC(=O)Cl 353.3

CSCOC(=O)CO + methane, C -> COCC(=O)OCSC + hydrogen, [H][H]: ΔH 107.1 kJ/mol
  broken: O-H in CSCOC(=O)CO 458.3, C-H in methane, C 438.0
  formed: O-C in COCC(=O)OCSC 353.8, H-H in hydrogen, [H][H] 435.4

N#CCC(=O)OCC=O + hydrogen fluoride, F -> O=CCF + N#CCC(=O)O: ΔH 20.8 kJ/mol
  broken: C-O in N#CCC(=O)OCC=O 344.4, F-H in hydrogen fluoride, F 570.3
  formed: C-F in O=CCF 428.0, O-H in N#CCC(=O)O 465.9

N#CCC(=O)OCCN + hydrogen sulfide, S -> NCCOC(=O)CS + hydrogen cyanide, C#N: ΔH 38.1 kJ/mol
  broken: C-C in N#CCC(=O)OCCN 476.2, S-H in hydrogen sulfide, S 380.5
  formed: C-S in NCCOC(=O)CS 290.3, C-H in hydrogen cyanide, C#N 528.3

N#CCC(=O)OCO + chloromethane, CCl -> COCOC(=O)CC#N + hydrogen chloride, Cl: ΔH 18.3 kJ/mol
  broken: O-H in N#CCC(=O)OCO 450.0, C-Cl in chloromethane, CCl 349.7
  formed: O-C in COCOC(=O)CC#N 350.3, H-Cl in hydrogen chloride, Cl 431.1

N#CCC(=O)OCS + hydrogen fluoride, F -> N#CCC(=O)OCF + hydrogen sulfide, S: ΔH 22.7 kJ/mol
  broken: C-S in N#CCC(=O)OCS 313.6, F-H in hydrogen fluoride, F 570.3
  formed: C-F in N#CCC(=O)OCF 480.7, S-H in hydrogen sulfide, S 380.5

N#CCOC(=O)CBr + chloromethane, CCl -> COC(=O)CBr + N#CCCl: ΔH 3.0 kJ/mol
  broken: O-C in N#CCOC(=O)CBr 319.8, C-Cl in chloromethane, CCl 349.7
  formed: O-C in COC(=O)CBr 369.2, C-Cl in N#CCCl 297.3